Conformers of NC[C@@H](CCO)c1ccc(N)cc1 (calculated, isolated molecules, atoms numbered as in the SMILES, hydrogens last, ±0.1 kcal/mol):

| conformer | shape | ΔE (kcal/mol) |
| --- | --- | --- |
| 1 | H14-N1-C2-C3 -179°; N1-C2-C3-C4 73°; C2-C3-C4-C5 -68°; C3-C4-C5-O6 77°; C4-C5-O6-H23 -65°; hydrogen bond O6-H···N1 1.85 Å | 0.00 |
| 2 | H14-N1-C2-C3 -165°; N1-C2-C3-C4 84°; C2-C3-C4-C5 -48°; C3-C4-C5-O6 -53°; C4-C5-O6-H23 78°; hydrogen bond O6-H···N1 2.00 Å | 0.89 |
| 3 | H14-N1-C2-C3 -59°; N1-C2-C3-C4 178°; C2-C3-C4-C5 -174°; C3-C4-C5-O6 60°; C4-C5-O6-H23 -179° | 1.38 |
| 4 | H14-N1-C2-C3 58°; N1-C2-C3-C4 49°; C2-C3-C4-C5 52°; C3-C4-C5-O6 -74°; C4-C5-O6-H23 3°; hydrogen bond O6-H···N1 1.96 Å | 1.75 |
| 5 | H14-N1-C2-C3 -60°; N1-C2-C3-C4 178°; C2-C3-C4-C5 -176°; C3-C4-C5-O6 177°; C4-C5-O6-H23 176° | 2.14 |